Geometry, computed (gas phase, Å, at the energy minimum)

**COC(=O)/C=C\C=C/C(C)(C)C, C10H16O2**

28
COC(=O)/C=C\C=C/C(C)(C)C
C 4.17 -1.29 -3.33
O 3.31 -1.74 -2.28
C 2.41 -0.83 -1.88
O 2.34 0.28 -2.36
C 1.57 -1.39 -0.80
C 0.57 -0.75 -0.17
C 0.12 0.60 -0.41
C -0.89 1.23 0.23
C -1.80 0.75 1.34
C -2.76 1.89 1.69
C -1.00 0.40 2.60
C -2.63 -0.45 0.89
H 3.59 -1.03 -4.21
H 4.74 -0.43 -3.01
H 4.83 -2.13 -3.54
H 1.81 -2.41 -0.52
H 0.06 -1.32 0.60
H 0.64 1.15 -1.18
H -1.08 2.25 -0.10
H -3.44 1.58 2.48
H -3.36 2.17 0.82
H -2.21 2.77 2.03
H -0.32 -0.43 2.45
H -1.69 0.13 3.41
H -0.42 1.26 2.93
H -3.21 -0.20 -0.00
H -3.33 -0.74 1.68
H -2.02 -1.32 0.65

Rotational constants (GHz): 2.876, 0.325, 0.313

**COC(=O)/C=C\C=C\C(C)(C)C, C10H16O2**

28
COC(=O)/C=C\C=C\C(C)(C)C
C 2.75 -0.48 4.52
O 1.55 -1.11 4.05
C 1.16 -0.71 2.83
O 1.77 0.12 2.19
C -0.07 -1.41 2.44
C -0.72 -1.25 1.27
C -0.36 -0.36 0.17
C -1.11 -0.31 -0.94
C -0.87 0.55 -2.15
C 0.38 1.41 -2.01
C -0.73 -0.37 -3.37
C -2.10 1.45 -2.34
H 2.60 0.60 4.59
H 2.94 -0.90 5.50
H 3.57 -0.68 3.85
H -0.45 -2.11 3.16
H -1.61 -1.84 1.12
H 0.53 0.24 0.29
H -1.99 -0.94 -0.99
H 0.30 2.08 -1.16
H 0.51 2.01 -2.91
H 1.27 0.79 -1.88
H 0.14 -1.02 -3.27
H -0.62 0.22 -4.27
H -1.61 -1.00 -3.48
H -1.99 2.04 -3.25
H -3.01 0.85 -2.44
H -2.22 2.13 -1.50

Rotational constants (GHz): 2.375, 0.332, 0.312

**O=C(Nc1cnn[nH]1)n1cccc1Cl, C7H6ClN5O**

20
O=C(Nc1cnn[nH]1)n1cccc1Cl
O -1.67 -0.36 0.52
C -0.56 -0.02 0.19
N 0.37 -0.87 -0.31
C 0.15 -2.23 -0.47
C 0.97 -3.22 -0.94
N 0.28 -4.39 -0.91
N -0.92 -4.17 -0.46
N -1.01 -2.86 -0.19
N -0.18 1.34 0.31
C -1.09 2.25 0.81
C -0.51 3.48 0.84
C 0.82 3.35 0.35
C 1.00 2.04 0.03
Cl 2.43 1.35 -0.60
H 1.28 -0.52 -0.56
H 1.99 -3.16 -1.28
H -1.84 -2.43 0.18
H -2.07 1.91 1.09
H -0.98 4.39 1.18
H 1.56 4.12 0.23

Rotational constants (GHz): 1.412, 0.360, 0.287

**N#CC[C@@H]1COOO1, C4H5NO3**

13
N#CC[C@@H]1COOO1
N 0.22 1.84 -2.50
C 0.62 1.07 -1.73
C 1.07 0.10 -0.73
C -0.13 -0.60 -0.10
C -0.99 0.30 0.81
O -0.53 -0.03 2.11
O -0.42 -1.45 1.98
O 0.41 -1.57 0.80
H 1.72 -0.62 -1.20
H 1.63 0.61 0.05
H -0.74 -1.09 -0.85
H -0.80 1.36 0.66
H -2.05 0.07 0.70

Rotational constants (GHz): 5.650, 1.256, 1.107